**Heats of reaction (computed, isolated molecules, 298.15 K, machine-learned potential, ±3 kJ/mol)**

reaction	type	ΔH (kJ/mol)
CSCC=CCC(N)=O + hydrogen peroxide, OO ⇌ CS(=O)CC=CCC(N)=O + water, O	oxidation of the sulfur atom with hydrogen peroxide	-236.5
CSCC=CCC(N)=O + bromine, BrBr ⇌ CSCC(Br)C(Br)CC(N)=O	addition of bromine to the C=C bond	-118.1